**Electron affinities of radicals (computed, isolated molecules, 298.15 K, ±2 kJ/mol)**

radical	anion	electron affinity (kJ/mol)
[CH2]C(=O)c1csc(S)n1	[CH2-]C(=O)c1csc(S)n1	210.8
CC(=O)c1csc([S])n1	CC(=O)c1csc([S-])n1	296.1